**Reaction enthalpies from bond strengths (computed, gas phase, 298.15 K, bond dissociation enthalpies in kJ/mol, ±2 kJ/mol)**

CC(=O)Nc1cc(Cc2ccccc2)on1 + hydrogen fluoride, F -> CC(=O)Nc1cc(F)on1 + toluene, Cc1ccccc1: ΔH 68.2 kJ/mol
  broken: C-C in CC(=O)Nc1cc(Cc2ccccc2)on1 414.7, F-H in hydrogen fluoride, F 570.3
  formed: C-F in CC(=O)Nc1cc(F)on1 542.1, C-H in toluene, Cc1ccccc1 374.7

CC(=O)Nc1cc(N)no1 + ammonia, N -> acetamide, CC(N)=O + Nc1cc(N)on1: ΔH 4.4 kJ/mol
  broken: C-N in CC(=O)Nc1cc(N)no1 328.2, N-H in ammonia, N 448.6
  formed: C-N in acetamide, CC(N)=O 410.2, N-H in Nc1cc(N)on1 362.2